**Bonds broken and formed (computed, gas phase, 298.15 K, bond dissociation enthalpies in kJ/mol, machine-learned potential, ±2 kJ/mol)**

O=C1OC(F)CC1Br + hydrogen, [H][H] -> O=C1CCC(F)O1 + hydrogen bromide, Br
Broken: C-Br in O=C1OC(F)CC1Br 255, H-H in hydrogen, [H][H] 435
Formed: C-H in O=C1CCC(F)O1 401, Br-H in hydrogen bromide, Br 365
ΔH = 690 - 766 = -76 kJ/mol

CCC=Cc1cccc(CF)c1 + hydrogen, [H][H] -> fluoromethane, CF + CCC=Cc1ccccc1
Broken: C-C in CCC=Cc1cccc(CF)c1 432, H-H in hydrogen, [H][H] 435
Formed: C-H in fluoromethane, CF 423, C-H in CCC=Cc1ccccc1 470
ΔH = 867 - 893 = -26 kJ/mol